# Geometry (calculated, gas phase, Å, at the energy minimum)

## O=C(Cc1nncs1)[C@@H]1CC[C@H]2CCCC[C@@H]21, C13H18N2OS

Rotational constants (GHz): 0.703, 0.317, 0.261

35
O=C(Cc1nncs1)[C@@H]1CC[C@H]2CCCC[C@@H]21 C13H18N2OS
C -1.870 0.503 -0.655
C 1.330 -2.558 0.686
H -2.259 2.138 -1.998
H -0.256 0.760 -2.012
O -2.546 -0.179 0.083
C 0.654 0.333 0.948
C -1.280 2.894 -0.304
H -0.274 0.307 1.528
H -3.262 2.115 -0.523
H 1.895 0.205 2.714
S -1.398 3.425 1.333
H 0.871 -2.515 -2.046
N -0.221 3.331 -0.922
H 1.122 -3.612 0.883
C -2.264 1.957 -0.923
H 0.894 1.380 0.749
N 0.570 4.119 -0.130
C 0.198 -1.921 -0.098
C 1.538 -1.802 1.998
H 2.248 -2.518 0.089
H 1.416 -0.381 -0.902
H -2.008 -1.586 -1.986
H 2.721 -0.186 1.217
H -0.726 -1.994 0.487
C -0.075 -2.433 -1.504
C 0.471 -0.441 -0.347
C -0.632 -0.019 -1.351
H 2.374 -2.229 2.554
C 1.780 -0.312 1.760
H -0.558 -3.409 -1.527
H -0.783 -1.215 -3.192
H 0.560 4.845 1.828
C -0.958 -1.333 -2.124
H 0.647 -1.924 2.621
C 0.080 4.254 1.066

## O=C(Cc1nnn[nH]1)[C@@]12CCCC[C@@H]1SCS2, C10H14N4OS2

Rotational constants (GHz): 0.769, 0.231, 0.218

31
O=C(Cc1nnn[nH]1)[C@@]12CCCC[C@@H]1SCS2 C10H14N4OS2
H -0.034 -2.956 -2.313
N 0.657 5.322 -0.396
H 0.530 -1.865 3.071
H 1.474 -0.157 1.532
S -1.555 -1.082 -2.101
C -1.523 -2.410 0.345
H -2.124 -0.349 0.065
H 0.399 -1.584 -3.356
H 0.955 -2.585 1.525
H -0.877 -3.131 -0.161
H -1.848 -1.707 2.357
C 1.222 1.770 -0.864
N 1.943 5.241 -0.353
S 1.213 -1.297 -1.101
C 0.441 -0.497 1.429
H 1.298 1.552 -1.932
C 1.260 3.239 -0.639
H -0.185 0.205 1.987
H 2.107 1.321 -0.416
C -1.361 -1.039 -0.301
C 0.011 -0.406 -0.051
C -1.164 -2.376 1.826
C 0.042 -1.873 -2.372
N 2.356 3.953 -0.501
N 0.211 4.070 -0.583
C -0.042 1.093 -0.379
H -2.551 -2.740 0.196
H -0.766 3.832 -0.581
C 0.268 -1.893 2.014
H -1.290 -3.369 2.257
O -1.067 1.718 -0.204